Geometry and vibrations (calculated, gas phase, Å, at the energy minimum)

O=C(Nc1ncns1)[C@H]1c2c([nH]c(O)c2OCBr)N[C@]1(Cl)Br, C10H8Br2ClN5O3S:

Harmonic vibrations (cm^-1): 25, 32, 35, 36, 50, 72, 102, 114, 125, 142, 142, 164, 183, 214, 221, 250, 264, 281, 305, 320, 341, 358, 367, 374, 395, 460, 476, 547, 572, 588, 594, 602, 624, 649, 658, 660, 670, 688, 701, 709, 763, 773, 825, 847, 881, 895, 930, 948, 964, 1016, 1040, 1086, 1095, 1173, 1181, 1192, 1216, 1228, 1250, 1286, 1290, 1299, 1309, 1325, 1354, 1402, 1438, 1457, 1499, 1504, 1532, 1542, 1587, 1620, 1668, 1749, 3019, 3122, 3218, 3231, 3537, 3570, 3677, 3719
Zero-point energy: 5.292 eV
Entropy at 298.15 K (vibrations below 60 cm^-1 counted as 60): 640.8 J/(mol K)
Rotational constants (GHz): 0.206, 0.113, 0.078

30
C10H8Br2ClN5O3S
N -0.80 2.99 1.90
N 0.73 -4.26 -3.53
H 1.72 1.49 -1.34
H -0.94 -2.84 0.30
H 1.79 4.46 1.13
O 0.60 -0.58 -1.27
C -0.14 1.09 0.91
C -1.19 1.76 1.46
C -0.05 -3.23 -1.49
C 0.06 -5.02 -2.69
H -3.21 1.31 1.63
C 2.51 1.91 -0.72
Cl -2.84 -0.15 -0.59
O 1.13 4.32 1.82
H -1.37 3.75 2.20
C -0.05 -1.10 -0.39
N -0.37 -2.43 -0.42
C -0.50 -0.35 0.85
Br -2.80 -1.81 1.93
N -2.29 0.94 1.80
O 2.29 1.73 0.63
C -2.05 -0.26 1.03
H 3.49 1.53 -0.96
C 0.54 3.13 1.59
H -0.11 -0.88 1.73
H -0.12 -6.05 -2.92
S 0.83 -2.74 -2.88
C 0.99 1.96 1.02
Br 2.57 3.83 -1.20
N -0.40 -4.49 -1.52

O=C(Nc1ncns1)[C@H]1c2c([nH]c(O)c2OCBr)N[C@@]1(Cl)Br, C10H8Br2ClN5O3S:

Harmonic vibrations (cm^-1): 14, 23, 32, 37, 48, 53, 96, 117, 121, 122, 133, 160, 192, 204, 229, 237, 262, 304, 311, 320, 338, 358, 367, 391, 404, 434, 473, 521, 549, 580, 592, 599, 613, 655, 660, 664, 666, 680, 695, 711, 747, 780, 829, 833, 887, 896, 929, 956, 966, 1014, 1049, 1086, 1098, 1168, 1175, 1204, 1224, 1246, 1252, 1282, 1286, 1301, 1308, 1312, 1335, 1395, 1439, 1453, 1491, 1499, 1528, 1560, 1581, 1622, 1663, 1745, 3027, 3094, 3201, 3229, 3551, 3591, 3678, 3748
Zero-point energy: 5.283 eV
Entropy at 298.15 K (vibrations below 60 cm^-1 counted as 60): 644.5 J/(mol K)
Rotational constants (GHz): 0.196, 0.117, 0.085

30
C10H8Br2ClN5O3S
O 1.28 -1.46 -1.08
C 0.64 -2.63 -1.41
C -1.70 0.73 0.02
O -2.89 0.94 -0.02
H 0.13 0.96 -0.93
O 3.61 -2.00 0.85
H -0.79 3.30 -4.83
C 2.40 -1.44 1.08
H 2.82 -0.93 3.09
H -0.27 -2.79 -0.84
C 1.33 -1.18 0.27
N 2.16 -0.90 2.33
N -2.56 3.01 -3.78
Br 1.75 -4.21 -1.02
Cl -2.52 0.71 3.39
N -0.51 2.22 -3.03
C -1.01 0.77 2.50
C 0.97 -0.26 2.27
H 0.48 -2.64 -2.48
C -1.04 -0.03 1.15
C 0.41 -0.40 1.04
H -1.67 -0.90 1.34
Br -0.60 2.68 2.12
C -1.27 2.88 -3.95
C -1.32 1.83 -2.08
N 0.07 0.18 3.25
H 0.43 0.81 3.96
S -2.96 2.28 -2.35
H 3.50 -2.64 0.14
N -0.87 1.12 -0.99

O=C(c1cc2c(nn1)OC2)[C@H]1CCCCCN1, C12H15N3O2:

Harmonic vibrations (cm^-1): 28, 48, 60, 115, 122, 164, 210, 246, 249, 275, 283, 300, 331, 365, 382, 424, 436, 498, 514, 567, 588, 613, 701, 717, 734, 767, 776, 816, 832, 852, 870, 874, 906, 910, 946, 947, 977, 1002, 1019, 1023, 1054, 1068, 1100, 1116, 1130, 1134, 1138, 1188, 1213, 1220, 1230, 1264, 1276, 1289, 1317, 1326, 1354, 1358, 1364, 1386, 1392, 1397, 1404, 1406, 1450, 1482, 1490, 1492, 1496, 1499, 1513, 1528, 1641, 1689, 1739, 3011, 3015, 3025, 3030, 3043, 3059, 3067, 3068, 3073, 3076, 3090, 3104, 3178, 3229, 3529
Zero-point energy: 7.205 eV
Entropy at 298.15 K (vibrations below 60 cm^-1 counted as 60): 498.4 J/(mol K)
Rotational constants (GHz): 1.457, 0.217, 0.212

32
C12H15N3O2
H -3.38 -2.03 -1.97
C -1.58 -1.51 -0.91
H -1.97 -1.84 -2.98
H -3.64 0.37 -1.71
H 0.09 -1.09 -2.19
H 0.48 0.92 3.27
C -0.10 0.61 -0.88
H -1.06 0.68 -3.30
C 0.00 0.80 0.61
O -0.95 1.13 1.29
C 2.60 0.39 3.19
H 0.56 -1.42 -0.55
C 3.65 0.24 4.27
C -2.95 0.01 -2.48
N 2.33 0.21 0.50
H 3.96 1.14 4.78
C 1.32 0.53 1.29
N 3.58 -0.05 1.00
C 1.36 0.65 2.71
N -1.20 1.42 -1.36
C -2.50 -1.41 -2.13
H -1.47 -2.56 -0.65
H -1.89 1.50 -0.62
H -3.51 -0.03 -3.42
H 3.53 -0.60 4.95
H -2.05 -1.03 -0.04
C -1.83 1.04 -2.61
H -2.25 1.94 -3.07
H 0.84 0.95 -1.32
O 4.62 -0.10 3.19
C 3.61 0.06 2.29
C -0.20 -0.92 -1.16

CC(C)(C)[C@H](N)C(=O)OCCN, C8H18N2O2:

Harmonic vibrations (cm^-1): 34, 60, 67, 93, 145, 166, 219, 235, 246, 260, 270, 285, 297, 312, 322, 332, 353, 390, 401, 431, 497, 553, 697, 762, 813, 847, 872, 893, 904, 930, 954, 956, 967, 992, 1027, 1043, 1064, 1112, 1124, 1146, 1190, 1204, 1209, 1263, 1268, 1278, 1302, 1346, 1351, 1397, 1398, 1405, 1422, 1434, 1450, 1485, 1492, 1500, 1506, 1509, 1510, 1516, 1530, 1659, 1670, 1783, 2997, 3024, 3029, 3036, 3069, 3071, 3086, 3097, 3102, 3107, 3111, 3121, 3130, 3134, 3498, 3510, 3579, 3597
Zero-point energy: 7.281 eV
Entropy at 298.15 K (vibrations below 60 cm^-1 counted as 60): 493.9 J/(mol K)
Rotational constants (GHz): 1.463, 0.568, 0.480

30
C8H18N2O2
H -0.75 3.93 2.29
H -2.42 -1.05 -2.08
C 0.57 -1.45 -0.64
H -1.60 3.11 0.14
H -1.79 2.52 2.54
N -1.42 -1.24 -2.09
C 1.47 -1.16 -1.84
H -0.13 -3.36 -1.37
C 0.38 -2.95 -0.50
H 0.59 -1.04 1.50
C -0.83 -0.80 -0.84
C -0.82 2.85 2.14
H -1.46 -1.14 -0.02
H 0.27 1.21 2.65
H 1.35 -3.44 -0.41
H 0.16 2.89 0.22
H 1.60 -0.09 -2.01
H 0.34 2.40 3.76
H 2.46 -1.60 -1.67
C -0.80 2.59 0.66
H -1.04 -0.68 -2.85
O -0.51 1.43 -1.70
H 1.07 -1.61 -2.75
H 1.48 0.15 0.55
H 2.16 -1.45 0.81
O -0.96 1.17 0.48
N 0.33 2.21 2.76
C 1.24 -0.91 0.63
H -0.20 -3.19 0.39
C -0.74 0.71 -0.76

N#Cc1ccc(/C(=N/c2ccco2)[N+](=O)[O-])nc1, C11H6N4O3:

Harmonic vibrations (cm^-1): 35, 42, 63, 69, 96, 106, 130, 166, 192, 206, 268, 306, 343, 378, 407, 456, 496, 546, 557, 587, 602, 655, 660, 696, 721, 762, 763, 784, 809, 839, 860, 872, 894, 898, 954, 962, 1004, 1020, 1035, 1042, 1109, 1147, 1188, 1225, 1251, 1257, 1288, 1316, 1330, 1400, 1414, 1423, 1503, 1524, 1600, 1615, 1619, 1638, 1677, 2283, 3195, 3210, 3231, 3267, 3278, 3293
Zero-point energy: 4.374 eV
Entropy at 298.15 K (vibrations below 60 cm^-1 counted as 60): 515.6 J/(mol K)
Rotational constants (GHz): 1.293, 0.205, 0.181

24
C11H6N4O3
C -0.55 2.35 -0.59
N -0.39 1.00 -0.58
O 1.83 1.18 1.63
C -0.44 4.41 0.13
C -1.09 3.14 -1.57
H -1.34 5.37 -1.60
C 0.12 0.31 0.35
H -0.36 -3.78 -1.77
H -0.62 -1.28 -1.70
C 0.25 -1.15 0.26
O -0.14 3.13 0.46
C -0.05 -3.20 -0.91
N 0.65 0.88 1.62
N 0.79 -1.76 1.32
C 0.93 -3.08 1.28
C 0.70 -5.27 0.21
N 0.84 -6.41 0.22
H -1.48 2.78 -2.51
C 0.52 -3.84 0.19
C -0.19 -1.83 -0.88
C -1.01 4.47 -1.10
H 1.37 -3.55 2.15
O -0.15 0.99 2.53
H -0.18 5.15 0.86

C#Cc1ccccc1/C=N/c1csnn1, C11H7N3S:

Harmonic vibrations (cm^-1): 19, 58, 64, 102, 126, 141, 204, 239, 288, 330, 365, 455, 484, 501, 535, 546, 554, 573, 604, 633, 666, 696, 704, 755, 776, 784, 797, 825, 883, 899, 903, 983, 995, 1009, 1019, 1057, 1108, 1145, 1175, 1208, 1244, 1264, 1305, 1321, 1355, 1388, 1484, 1505, 1535, 1609, 1639, 1662, 2163, 3120, 3189, 3200, 3210, 3215, 3271, 3460
Zero-point energy: 4.175 eV
Entropy at 298.15 K (vibrations below 60 cm^-1 counted as 60): 474.8 J/(mol K)
Rotational constants (GHz): 1.302, 0.254, 0.212

22
C11H7N3S
C -0.76 -0.03 0.08
C -3.00 0.03 -0.83
N 1.19 0.20 -1.28
N 3.43 0.14 -0.32
H -3.08 -0.42 2.53
N 4.67 0.21 -0.63
C -2.68 -0.28 1.54
H -3.66 0.12 -1.68
C 0.69 0.04 -0.11
C 0.25 -0.45 3.49
H 0.87 -0.55 4.35
C -1.63 0.09 -1.01
H -4.60 -0.21 0.59
C -3.53 -0.16 0.45
C 2.58 0.25 -1.39
S 4.88 0.43 -2.30
H 2.77 0.53 -3.56
C -0.45 -0.34 2.51
H -1.20 0.23 -1.99
C -1.30 -0.21 1.37
H 1.31 -0.06 0.78
C 3.23 0.42 -2.59